# Conformers (computed, isolated molecules, atoms numbered as in the SMILES, hydrogens last, ±0.4 kJ/mol)

## OCCC1(CCO)CC1

conformer: shape | energy above the lowest (kJ/mol)
1: H10-O1-C2-C3 -31°; O1-C2-C3-C4 -64°; C2-C3-C4-C5 65°; C3-C4-C5-C6 62°; C4-C5-C6-O7 -74°; hydrogen bond O1-H···O7 1.97 Å | 0.00
2: H10-O1-C2-C3 50°; O1-C2-C3-C4 -61°; C2-C3-C4-C5 -57°; C3-C4-C5-C6 -61°; C4-C5-C6-O7 -178° | 6.83
3: H10-O1-C2-C3 71°; O1-C2-C3-C4 72°; C2-C3-C4-C5 -65°; C3-C4-C5-C6 -59°; C4-C5-C6-O7 -59° | 7.67
4: H10-O1-C2-C3 168°; O1-C2-C3-C4 74°; C2-C3-C4-C5 -70°; C3-C4-C5-C6 109°; C4-C5-C6-O7 -55°; hydrogen bond O7-H···O1 1.89 Å | 8.46
5: H10-O1-C2-C3 -180°; O1-C2-C3-C4 76°; C2-C3-C4-C5 -64°; C3-C4-C5-C6 -56°; C4-C5-C6-O7 -60° | 9.64

## C#CCC(=O)CC(=O)CC(C)=O

1: C2-C3-C4-O5 -153°; C3-C4-C6-C7 57°; C4-C6-C7-O8 12°; C6-C7-C9-C10 85°; C7-C9-C10-C11 84° | 0.00
2: C2-C3-C4-O5 -136°; C3-C4-C6-C7 150°; C4-C6-C7-O8 148°; C6-C7-C9-C10 -46°; C7-C9-C10-C11 -158° | 1.91
3: C2-C3-C4-O5 139°; C3-C4-C6-C7 -157°; C4-C6-C7-O8 132°; C6-C7-C9-C10 -36°; C7-C9-C10-C11 154° | 4.70
4: C2-C3-C4-O5 157°; C3-C4-C6-C7 -172°; C4-C6-C7-O8 97°; C6-C7-C9-C10 36°; C7-C9-C10-C11 108° | 5.63
5: C2-C3-C4-O5 151°; C3-C4-C6-C7 -171°; C4-C6-C7-O8 96°; C6-C7-C9-C10 38°; C7-C9-C10-C11 108° | 5.64

## C[Si](C)(C)[C@@H]1CC[C@H]1c1ccco1

1: C1-Si2-C5-C6 -65°; C7-C8-C9-C10 -126° | 0.00
2: C1-Si2-C5-C6 59°; C7-C8-C9-C10 5° | 1.83
3: C1-Si2-C5-C6 -62°; C7-C8-C9-C10 106° | 2.69
4: C1-Si2-C5-C6 -63°; C7-C8-C9-C10 -64° | 9.43

## CC(C)[C@@H]1C(=O)OC[C@H]1c1ccncc1

1: C1-C2-C4-C5 -168°; C8-C9-C10-C11 64° | 0.00
2: C1-C2-C4-C5 -74°; C8-C9-C10-C11 -122° | 1.91
3: C1-C2-C4-C5 63°; C8-C9-C10-C11 43° | 3.49
4: C1-C2-C4-C5 165°; C8-C9-C10-C11 -109° | 3.63
5: C1-C2-C4-C5 55°; C8-C9-C10-C11 45° | 5.97